**Reaction thermochemistry (calculated, gas phase, 298.15 K, machine-learned potential, ±0.6 kcal/mol)**

reaction: reaction enthalpy (kcal/mol), Gibbs energy of reaction (kcal/mol)
C#Cc1nc(C(N)=O)co1 + ClCl → C#Cc1nc(C(N)=O)c(Cl)o1 + Cl: -23.9, -23.4
C#Cc1nc(C(N)=O)co1 + [H][H] → C=Cc1nc(C(N)=O)co1: -47.1, -38.1
C#Cc1nc(C(N)=O)co1 + O → C#Cc1nc(C(=O)O)co1 + N: 5.1, 5.5
C#Cc1nc(C(N)=O)co1 + C → C#Cc1nc(C)co1 + NC=O: 9.1, 6.6
C#Cc1nc(C(N)=O)co1 + O[N+](=O)[O-] → C#Cc1nc(C(N)=O)c([N+](=O)[O-])o1 + O: -14.5, -13.3
C#Cc1nc(C(N)=O)co1 + C → C#C + Cc1nc(C(N)=O)co1: 0.8, 0.4
C#Cc1nc(C)co1 + [H][H] → C=Cc1nc(C)co1: -46.7, -37.7
C#Cc1nc(C)co1 + O[N+](=O)[O-] → C#Cc1nc(C)c([N+](=O)[O-])o1 + O: -23.0, -22.1
C#Cc1nc(C)co1 + C → C#C + Cc1coc(C)n1: 1.5, 1.1
C#Cc1nc(C)co1 + ClCl → C#Cc1nc(CCl)co1 + Cl: -25.1, -24.7
C#Cc1nc(C2CC2)co1 + C → C#C + Cc1nc(C2CC2)co1: 2.2, 1.8
C#Cc1nc(C2CC2)co1 + ClCl → C#Cc1nc(C2(Cl)CC2)co1 + Cl: -30.2, -29.3
C#Cc1nc(C2CC2)co1 + ClCl → C#Cc1nc(C2CC2Cl)co1 + Cl: -29.7, -29.1
C#Cc1nc(C2CC2)co1 + [H][H] → C#Cc1nc(CCC)co1: -37.0, -29.2
C#Cc1nc(C2CC2)co1 + [H][H] → C=Cc1nc(C2CC2)co1: -46.0, -37.1
C#Cc1nc(C2CC2)co1 + O[N+](=O)[O-] → C#Cc1nc(C2CC2)c([N+](=O)[O-])o1 + O: -25.5, -24.0
C#Cc1nc(C2CC2)co1 + ClCl → C#Cc1nc(C2CC2)c(Cl)o1 + Cl: -27.4, -26.9
C#Cc1nc(C2CC2)co1 + [H][H] → C#Cc1nc(C(C)C)co1: -38.3, -30.4
C#Cc1nc(C=C)co1 + Br → C#Cc1nc(CCBr)co1: -15.0, -4.4
C#Cc1nc(C=C)co1 + Cl → C#Cc1nc(C(C)Cl)co1: -13.7, -3.1
C#Cc1nc(C=C)co1 + O[N+](=O)[O-] → C#Cc1nc(C=C)c([N+](=O)[O-])o1 + O: -22.7, -21.5
C#Cc1nc(C=C)co1 + Cl → C#Cc1nc(CCCl)co1: -12.8, -2.3
C#Cc1nc(C=C)co1 + BrBr → C#Cc1nc(C(Br)CBr)co1: -25.4, -14.2
C#Cc1nc(C=C)co1 + [H][H] → C=Cc1coc(C=C)n1: -46.9, -37.9
C#Cc1nc(C=C)co1 + ClCl → C#Cc1nc(C=C)c(Cl)o1 + Cl: -25.8, -25.4
C#Cc1nc(C=C)co1 + O → C#Cc1nc(C(C)O)co1: -9.2, 1.7
C#Cc1nc(C=O)co1 + [H][H] → C=Cc1nc(C=O)co1: -47.3, -38.3
C#Cc1nc(C=O)co1 + C → C#C + Cc1nc(C=O)co1: 0.5, 0.2
C#Cc1nc(C=O)co1 + OO → C#Cc1nc(C(=O)O)co1 + O: -86.5, -85.0
C#Cc1nc(C=O)co1 + O → C#Cc1nc(C(O)O)co1: -5.0, 6.2
C#Cc1nc(C=O)co1 + CN → C#Cc1nc(C=NC)co1 + O: -6.5, -5.3
C#Cc1nc(C=O)co1 + C → C#Cc1nc(C)co1 + C=O: 8.8, 7.4
C#Cc1nc(C=O)co1 + CO → C#Cc1nc(C(O)OC)co1: -10.0, 2.7
C#Cc1nc(C=O)co1 + C#N → C#Cc1nc(C(O)C#N)co1: -10.3, 0.6
C#Cc1nc(CO)co1 + O[N+](=O)[O-] → C#Cc1nc(CO)c([N+](=O)[O-])o1 + O: -22.5, -20.6
C#Cc1nc(CO)co1 + C → C#C + Cc1nc(CO)co1: 1.1, 0.7
C#Cc1nc(CO)co1 + ClCl → C#Cc1nc(CO)c(Cl)o1 + Cl: -25.2, -24.8
C#Cc1nc(CO)co1 → C#Cc1nc(C=O)co1 + [H][H]: 17.0, 8.7
C#Cc1nc(CO)co1 + [H][H] → C=Cc1nc(CO)co1: -46.9, -37.9
C#Cc1nc(CO)co1 + ClCl → C#Cc1nc(C(O)Cl)co1 + Cl: -32.0, -31.1
C#Cc1nc(CO)co1 + C → C#Cc1nc(C)co1 + CO: 4.2, 2.3
C#Cc1nc(Cl)co1 + C → C#C + Cc1nc(Cl)co1: 0.6, 0.2
C#Cc1nc(Cl)co1 + O[N+](=O)[O-] → C#Cc1nc(Cl)c([N+](=O)[O-])o1 + O: -19.3, -18.1
C#Cc1nc(Cl)co1 + ClCl → C#Cc1nc(Cl)c(Cl)o1 + Cl: -24.6, -24.2
C#Cc1nc(Cl)co1 + [H][H] → C=Cc1nc(Cl)co1: -47.3, -38.3
C#Cc1nc(N)co1 + C → C#C + Cc1nc(N)co1: 1.6, 1.1
C#Cc1nc(N)co1 + O[N+](=O)[O-] → C#Cc1nc(N)c([N+](=O)[O-])o1 + O: -29.3, -27.8
C#Cc1nc(N)co1 + [H][H] → C=Cc1nc(N)co1: -46.6, -37.7
C#Cc1nc(N)co1 + ClCl → C#Cc1nc(N)c(Cl)o1 + Cl: -25.8, -25.5